**Conformers, calculated (gas phase, atoms numbered as in the SMILES, hydrogens last, ±0.1 kcal/mol)**

CC(=O)C/C=C\c1cccc(F)c1

conformer	shape	relative energy (kcal/mol)
1	C1-C2-C4-C5 -65°; C2-C4-C5-C6 -101°; C5-C6-C7-C8 36°	0.00
2	C1-C2-C4-C5 76°; C2-C4-C5-C6 104°; C5-C6-C7-C8 -38°	0.01
3	C1-C2-C4-C5 -62°; C2-C4-C5-C6 -100°; C5-C6-C7-C8 -147°	0.30
4	C1-C2-C4-C5 -178°; C2-C4-C5-C6 104°; C5-C6-C7-C8 -46°	0.51
5	C1-C2-C4-C5 86°; C2-C4-C5-C6 -110°; C5-C6-C7-C8 -50°	0.78

CC(=O)C/C=C/c1cccc(N)c1

conformer	shape	relative energy (kcal/mol)
1	C1-C2-C4-C5 -85°; C2-C4-C5-C6 114°; C5-C6-C7-C8 -166°; C10-C11-N12-H24 27°	0.00
2	C1-C2-C4-C5 85°; C2-C4-C5-C6 -113°; C5-C6-C7-C8 -171°; C10-C11-N12-H24 -158°	0.06
3	C1-C2-C4-C5 -84°; C2-C4-C5-C6 113°; C5-C6-C7-C8 12°; C10-C11-N12-H24 -26°	0.12
4	C1-C2-C4-C5 -164°; C2-C4-C5-C6 133°; C5-C6-C7-C8 -160°; C10-C11-N12-H24 158°	0.22
5	C1-C2-C4-C5 -167°; C2-C4-C5-C6 133°; C5-C6-C7-C8 18°; C10-C11-N12-H24 27°	0.38

CC(=O)C/C=C\c1cccc(N)c1

conformer	shape	relative energy (kcal/mol)
1	C1-C2-C4-C5 -59°; C2-C4-C5-C6 -101°; C5-C6-C7-C8 -144°; C10-C11-N12-H24 28°	0.00
2	C1-C2-C4-C5 -161°; C2-C4-C5-C6 -103°; C5-C6-C7-C8 -134°; C10-C11-N12-H24 -28°	0.74
3	C1-C2-C4-C5 -65°; C2-C4-C5-C6 -102°; C5-C6-C7-C8 36°; C10-C11-N12-H24 -155°	1.07
4	C1-C2-C4-C5 -86°; C2-C4-C5-C6 107°; C5-C6-C7-C8 -128°; C10-C11-N12-H24 -27°	1.25
5	C1-C2-C4-C5 56°; C2-C4-C5-C6 -106°; C5-C6-C7-C8 126°; C10-C11-N12-H24 -27°	1.72

CC(=O)C/C=C/c1cccc(O)c1

conformer	shape	relative energy (kcal/mol)
1	C1-C2-C4-C5 -169°; C2-C4-C5-C6 132°; C5-C6-C7-C8 -159°; C10-C11-O12-H24 180°	0.00
2	C1-C2-C4-C5 -88°; C2-C4-C5-C6 114°; C5-C6-C7-C8 -164°; C10-C11-O12-H24 180°	0.05
3	C1-C2-C4-C5 -89°; C2-C4-C5-C6 115°; C5-C6-C7-C8 179°; C10-C11-O12-H24 -179°	0.06
4	C1-C2-C4-C5 -86°; C2-C4-C5-C6 114°; C5-C6-C7-C8 10°; C10-C11-O12-H24 0°	0.13
5	C1-C2-C4-C5 -82°; C2-C4-C5-C6 113°; C5-C6-C7-C8 -14°; C10-C11-O12-H24 0°	0.20

CC(=O)C/C=C\c1cccc(O)c1

conformer	shape	relative energy (kcal/mol)
1	C1-C2-C4-C5 -72°; C2-C4-C5-C6 -101°; C5-C6-C7-C8 -145°; C10-C11-O12-H24 179°	0.00
2	C1-C2-C4-C5 -156°; C2-C4-C5-C6 -103°; C5-C6-C7-C8 -131°; C10-C11-O12-H24 -177°	1.10
3	C1-C2-C4-C5 159°; C2-C4-C5-C6 102°; C5-C6-C7-C8 130°; C10-C11-O12-H24 178°	1.12
4	C1-C2-C4-C5 -130°; C2-C4-C5-C6 -106°; C5-C6-C7-C8 -134°; C10-C11-O12-H24 -178°	1.29
5	C1-C2-C4-C5 -73°; C2-C4-C5-C6 -104°; C5-C6-C7-C8 37°; C10-C11-O12-H24 0°	1.38

CC(=O)C/C=C/c1cccc(S(C)(=O)=O)c1

conformer	shape	relative energy (kcal/mol)
1	C1-C2-C4-C5 170°; C2-C4-C5-C6 -130°; C5-C6-C7-C8 -18°; C10-C11-S12-C13 -89°	0.00
2	C1-C2-C4-C5 -170°; C2-C4-C5-C6 128°; C5-C6-C7-C8 -174°; C10-C11-S12-C13 -93°	0.08
3	C1-C2-C4-C5 -88°; C2-C4-C5-C6 115°; C5-C6-C7-C8 14°; C10-C11-S12-C13 -89°	0.22
4	C1-C2-C4-C5 88°; C2-C4-C5-C6 -114°; C5-C6-C7-C8 11°; C10-C11-S12-C13 -89°	0.33
5	C1-C2-C4-C5 89°; C2-C4-C5-C6 -114°; C5-C6-C7-C8 -11°; C10-C11-S12-C13 -90°	0.35